Calculated conformers (gas phase, atoms numbered as in the SMILES, hydrogens last, machine-learned potential, ±0.1 kcal/mol)

NC[C@H](Cc1ccccc1)[C@@H]1CO1

conformer: shape, energy above the lowest (kcal/mol)
- 1: H14-N1-C2-C3 -63°; N1-C2-C3-C4 -57°; C2-C3-C4-C5 -62°; C3-C4-C5-C6 -90°; C2-C3-C11-C12 -96°, 0.00
- 2: H14-N1-C2-C3 163°; N1-C2-C3-C4 57°; C2-C3-C4-C5 55°; C3-C4-C5-C6 62°; C2-C3-C11-C12 -97°, 0.44
- 3: H14-N1-C2-C3 72°; N1-C2-C3-C4 -64°; C2-C3-C4-C5 -63°; C3-C4-C5-C6 -85°; C2-C3-C11-C12 -101°, 0.75
- 4: H14-N1-C2-C3 57°; N1-C2-C3-C4 -173°; C2-C3-C4-C5 -65°; C3-C4-C5-C6 -86°; C2-C3-C11-C12 -101°, 0.80
- 5: H14-N1-C2-C3 176°; N1-C2-C3-C4 -63°; C2-C3-C4-C5 -61°; C3-C4-C5-C6 -88°; C2-C3-C11-C12 27°, 0.94

NC[C@H](Cc1ccccc1)CC(F)F

- 1: H15-N1-C2-C3 64°; N1-C2-C3-C4 -173°; C2-C3-C4-C5 63°; C3-C4-C5-C6 68°; C2-C3-C11-C12 -72°, 0.00
- 2: H15-N1-C2-C3 180°; N1-C2-C3-C4 -55°; C2-C3-C4-C5 -64°; C3-C4-C5-C6 -96°; C2-C3-C11-C12 -170°, 0.03
- 3: H15-N1-C2-C3 159°; N1-C2-C3-C4 58°; C2-C3-C4-C5 54°; C3-C4-C5-C6 -113°; C2-C3-C11-C12 -178°, 0.13
- 4: H15-N1-C2-C3 173°; N1-C2-C3-C4 87°; C2-C3-C4-C5 -58°; C3-C4-C5-C6 -84°; C2-C3-C11-C12 -55°, 0.25
- 5: H15-N1-C2-C3 171°; N1-C2-C3-C4 -61°; C2-C3-C4-C5 176°; C3-C4-C5-C6 -70°; C2-C3-C11-C12 -149°, 0.30

NC[C@H](Cc1ccccc1)Cc1ccc(F)cc1

- 1: H19-N1-C2-C3 -79°; N1-C2-C3-C4 61°; C2-C3-C4-C5 55°; C3-C4-C5-C6 64°; C2-C3-C11-C12 -62°, 0.00
- 2: H19-N1-C2-C3 65°; N1-C2-C3-C4 -177°; C2-C3-C4-C5 65°; C3-C4-C5-C6 -107°; C2-C3-C11-C12 61°, 0.35
- 3: H19-N1-C2-C3 62°; N1-C2-C3-C4 -178°; C2-C3-C4-C5 62°; C3-C4-C5-C6 69°; C2-C3-C11-C12 61°, 0.37
- 4: H19-N1-C2-C3 73°; N1-C2-C3-C4 -169°; C2-C3-C4-C5 68°; C3-C4-C5-C6 -111°; C2-C3-C11-C12 -167°, 0.37
- 5: H19-N1-C2-C3 72°; N1-C2-C3-C4 -62°; C2-C3-C4-C5 -66°; C3-C4-C5-C6 -101°; C2-C3-C11-C12 -174°, 1.39

NC[C@H](Cc1ccccc1)[N+](=O)[O-]

- 1: H14-N1-C2-C3 76°; N1-C2-C3-C4 48°; C2-C3-C4-C5 65°; C3-C4-C5-C6 -97°; C2-C3-N11-O12 -163°, 0.00
- 2: H14-N1-C2-C3 -81°; N1-C2-C3-C4 178°; C2-C3-C4-C5 65°; C3-C4-C5-C6 76°; C2-C3-N11-O12 -154°, 0.20
- 3: H14-N1-C2-C3 53°; N1-C2-C3-C4 176°; C2-C3-C4-C5 180°; C3-C4-C5-C6 -82°; C2-C3-N11-O12 -114°, 0.20
- 4: H14-N1-C2-C3 163°; N1-C2-C3-C4 -172°; C2-C3-C4-C5 -57°; C3-C4-C5-C6 -81°; C2-C3-N11-O12 11°, 0.53
- 5: H14-N1-C2-C3 -65°; N1-C2-C3-C4 53°; C2-C3-C4-C5 174°; C3-C4-C5-C6 -85°; C2-C3-N11-O12 -98°, 1.06

NC[C@H](Cc1ccco1)c1ccc(N)cc1

- 1: H17-N1-C2-C3 61°; N1-C2-C3-C4 -178°; C2-C3-C4-C5 177°; C3-C4-C5-C6 112°; C2-C3-C10-C11 -127°, 0.00
- 2: H17-N1-C2-C3 -54°; N1-C2-C3-C4 -177°; C2-C3-C4-C5 60°; C3-C4-C5-C6 -120°; C2-C3-C10-C11 -120°, 0.38
- 3: H17-N1-C2-C3 82°; N1-C2-C3-C4 -57°; C2-C3-C4-C5 -57°; C3-C4-C5-C6 -90°; C2-C3-C10-C11 -140°, 0.79
- 4: H17-N1-C2-C3 -178°; N1-C2-C3-C4 -170°; C2-C3-C4-C5 -67°; C3-C4-C5-C6 -101°; C2-C3-C10-C11 49°, 0.87
- 5: H17-N1-C2-C3 -177°; N1-C2-C3-C4 -174°; C2-C3-C4-C5 178°; C3-C4-C5-C6 -85°; C2-C3-C10-C11 -120°, 1.05

NC[C@H](Cc1cccs1)[C@H]1CO1

- 1: H13-N1-C2-C3 80°; N1-C2-C3-C4 65°; C2-C3-C4-C5 180°; C3-C4-C5-C6 110°; C2-C3-C10-C11 -134°, 0.00
- 2: H13-N1-C2-C3 80°; N1-C2-C3-C4 62°; C2-C3-C4-C5 61°; C3-C4-C5-C6 -107°; C2-C3-C10-C11 -135°, 0.08
- 3: H13-N1-C2-C3 -54°; N1-C2-C3-C4 -176°; C2-C3-C4-C5 176°; C3-C4-C5-C6 105°; C2-C3-C10-C11 -149°, 0.09
- 4: H13-N1-C2-C3 -171°; N1-C2-C3-C4 -165°; C2-C3-C4-C5 178°; C3-C4-C5-C6 107°; C2-C3-C10-C11 -143°; hydrogen bond N1-H···O12 2.25 Å, 0.20
- 5: H13-N1-C2-C3 -73°; N1-C2-C3-C4 -65°; C2-C3-C4-C5 170°; C3-C4-C5-C6 -78°; C2-C3-C10-C11 -145°, 0.21